## Calculated deprotonation enthalpies (isolated molecules, 298.15 K, from a machine-learned potential, ±0.5 kcal/mol)

### NC1NC(=O)C1CCl

| ion formed | atom | deprotonation enthalpy (kcal/mol) |
| --- | --- | --- |
| NC1[N-]C(=O)C1CCl | N | 349.3 |

### NCc1cc2cccc(C3CC3)c2[nH]1

| ion formed | atom | deprotonation enthalpy (kcal/mol) |
| --- | --- | --- |
| NCc1cc2cccc(C3CC3)c2[n-]1 | N | 346.0 |